**Conformers (calculated, isolated molecules, atoms numbered as in the SMILES, hydrogens last, machine-learned potential, ±0.1 kcal/mol)**

**CS(=O)(=O)[C@H]1C[C@H]2CCS[C@]2(C(=O)c2cccc(C(=O)O)c2)N1**

conformer,shape,relative energy (kcal/mol)
1,C1-S2-C5-C6 -173°; S10-C11-C12-O13 101°; C11-C12-C14-C15 -170°; C17-C18-C19-O20 176°; C18-C19-O21-H38 180°,0.00
2,C1-S2-C5-C6 173°; S10-C11-C12-O13 104°; C11-C12-C14-C15 -164°; C17-C18-C19-O20 177°; C18-C19-O21-H38 180°,1.28
3,C1-S2-C5-C6 -54°; S10-C11-C12-O13 112°; C11-C12-C14-C15 -174°; C17-C18-C19-O20 0°; C18-C19-O21-H38 -180°,1.38
4,C1-S2-C5-C6 -52°; S10-C11-C12-O13 112°; C11-C12-C14-C15 6°; C17-C18-C19-O20 0°; C18-C19-O21-H38 -180°,1.48
5,C1-S2-C5-C6 -70°; S10-C11-C12-O13 113°; C11-C12-C14-C15 -1°; C17-C18-C19-O20 180°; C18-C19-O21-H38 -180°,1.57

**CS(=O)(=O)[C@H]1C[C@H]2CCS[C@@]2(C(=O)c2cccc(C(=O)O)c2)N1**

conformer,shape,relative energy (kcal/mol)
1,C1-S2-C5-C6 172°; S10-C11-C12-O13 -122°; C11-C12-C14-C15 -170°; C17-C18-C19-O20 1°; C18-C19-O21-H38 -179°,0.00
2,C1-S2-C5-C6 178°; S10-C11-C12-O13 -120°; C11-C12-C14-C15 -166°; C17-C18-C19-O20 -177°; C18-C19-O21-H38 180°,0.26
3,C1-S2-C5-C6 172°; S10-C11-C12-O13 -121°; C11-C12-C14-C15 5°; C17-C18-C19-O20 -1°; C18-C19-O21-H38 180°,0.29
4,C1-S2-C5-C6 -168°; S10-C11-C12-O13 114°; C11-C12-C14-C15 -168°; C17-C18-C19-O20 -2°; C18-C19-O21-H38 180°,0.33
5,C1-S2-C5-C6 173°; S10-C11-C12-O13 -121°; C11-C12-C14-C15 6°; C17-C18-C19-O20 180°; C18-C19-O21-H38 -180°,0.63

**CS(=O)(=O)[C@H]1C[C@@H]2CCS[C@]2(C(=O)c2cccc(C(=O)O)c2)N1**

conformer,shape,relative energy (kcal/mol)
1,C1-S2-C5-C6 -168°; S10-C11-C12-O13 -98°; C11-C12-C14-C15 146°; C17-C18-C19-O20 -175°; C18-C19-O21-H38 -180°,0.00
2,C1-S2-C5-C6 174°; S10-C11-C12-O13 112°; C11-C12-C14-C15 177°; C17-C18-C19-O20 -3°; C18-C19-O21-H38 179°,3.07
3,C1-S2-C5-C6 -46°; S10-C11-C12-O13 115°; C11-C12-C14-C15 4°; C17-C18-C19-O20 179°; C18-C19-O21-H38 180°,3.63
4,C1-S2-C5-C6 -54°; S10-C11-C12-O13 98°; C11-C12-C14-C15 -48°; C17-C18-C19-O20 180°; C18-C19-O21-H38 180°,5.51
5,C1-S2-C5-C6 177°; S10-C11-C12-O13 96°; C11-C12-C14-C15 -68°; C17-C18-C19-O20 179°; C18-C19-O21-H38 -180°,5.92

**CS(=O)(=O)[C@H]1C[C@H]2COC[C@H]2O1**

conformer,shape,relative energy (kcal/mol)
1,C1-S2-C5-C6 -131°,0.00
2,C1-S2-C5-C6 -171°,0.08
3,C1-S2-C5-C6 -174°,0.48
4,C1-S2-C5-C6 -72°,0.60
5,C1-S2-C5-C6 -69°,2.82